Geometry (computed, gas phase, Å, at the energy minimum)

35
C14H18N2O
C 1.9404 1.3913 0.8250
H 3.0871 -1.2622 2.6599
H 0.0520 -0.5087 -1.7411
H 1.8930 1.2606 -1.9638
N 0.4738 -2.2247 2.1554
H -1.7594 -0.7127 0.4590
H -2.2553 2.4211 -2.0882
H -1.3117 1.7093 0.0398
O -2.8804 -2.8503 1.1808
H -1.6457 -0.0151 -1.8575
C 2.8152 0.5887 1.5829
H 1.1605 1.8459 -3.4597
C -0.6301 0.2141 -2.1892
C 1.1510 1.9452 -2.3735
C 1.1242 -1.0640 1.7827
H -0.9893 3.6455 -2.2268
C 0.2697 -0.2477 1.0147
H 1.4548 2.9642 -2.1264
C 0.6464 1.0022 0.5089
H -1.2587 2.5001 -3.5430
H -0.0454 2.9099 -0.1037
C -1.5575 -4.3343 2.5239
C -0.2823 1.8618 -0.3012
H -2.4503 -4.9505 2.5364
H 2.2881 2.3566 0.4791
H 3.8102 0.9564 1.7897
N -0.9085 -0.9479 0.9392
C -0.2433 1.6460 -1.8299
C -1.8237 -3.0910 1.7340
H -0.6010 0.0763 -3.2707
C -0.7242 -2.1084 1.6318
C -1.2464 2.6107 -2.4581
H -0.7225 -4.8763 2.0822
H -1.2565 -4.0688 3.5360
C 2.4260 -0.6435 2.0713

Structure: CC(=O)c1nc2cccc(CC(C)(C)C)c2[nH]1